Calculated tautomeric equilibria (isolated molecules, 298.15 K, ±0.018 eV):

| tautomer A | tautomer B | ΔH (A to B) (eV) | ΔG (A to B) (eV) | B at equilibrium (%) |
| --- | --- | --- | --- | --- |
| O=CC1CC(Br)C(=O)O1 | O=C1OC(=CO)CC1Br | 0.244 | 0.249 | <1 |
| O=CC1CC(Br)C(=O)O1 | O=CC1CC(Br)=C(O)O1 | 0.975 | 0.949 | <1 |
| O=CC1CC(Br)C(=O)O1 | OC=C1CC(Br)=C(O)O1 | 1.226 | 1.208 | <1 |
| O=CC1CC(Br)OC1=O | O=CC1=C(O)OC(Br)C1 | 0.379 | 0.418 | <1 |
| O=CC1CC(Br)OC1=O | O=C1OC(Br)CC1=CO | -0.028 | 0.009 | 41 |
| O=CC1CC(C(=O)O)OC1=O | O=CC1=C(O)OC(=C(O)O)C1 | 1.383 | 1.378 | <1 |
| O=CC1CC(C(=O)O)OC1=O | O=CC1CC(=C(O)O)OC1=O | 1.049 | 1.000 | <1 |
| O=CC1CC(C(=O)O)OC1=O | O=C1OC(C(=O)O)CC1=CO | -0.007 | 0.038 | 19 |
| O=CC1CC(C(=O)O)OC1=O | O=CC1=C(O)OC(C(=O)O)C1 | 0.383 | 0.421 | <1 |